## Bond strengths (calculated, gas phase, 298.15 K, from a machine-learned potential, ±0.02 eV)

### CC(=O)ON1CCC(Cc2ccccc2)CC1

bond	radicals formed	bond dissociation enthalpy (eV)
N-O	CC([O])=O + c1ccc(CC2CC[N]CC2)cc1	2.343
C-O	C[C]=O + [O]N1CCC(Cc2ccccc2)CC1	2.827
C-C	CC(=O)ON1CC[CH]CC1 + [CH2]c1ccccc1	3.322
C-H	CC(=O)ON1CCC([CH]c2ccccc2)CC1 + [H]	3.849
C-C	[CH3] + O=[C]ON1CCC(Cc2ccccc2)CC1	3.928
C-H	CC(=O)ON1[CH]CC(Cc2ccccc2)CC1 + [H]	4.080
C-H	CC(=O)ON1CC[C](Cc2ccccc2)CC1 + [H]	4.194
C-H	[CH2]C(=O)ON1CCC(Cc2ccccc2)CC1 + [H]	4.273
C-H	CC(=O)ON1C[CH]C(Cc2ccccc2)CC1 + [H]	4.307
C-C	[CH2]C1CCN(OC(C)=O)CC1 + [c]1ccccc1	4.440
C-H	CC(=O)ON1CCC(Cc2cc[c]cc2)CC1 + [H]	4.841
C-H	CC(=O)ON1CCC(Cc2c[c]ccc2)CC1 + [H]	4.881
C-H	CC(=O)ON1CCC(Cc2[c]cccc2)CC1 + [H]	4.889

### CS(=O)(=O)c1csc(S(C)(=O)=O)n1

bond	radicals formed	bond dissociation enthalpy (eV)
C-S	[CH3] + CS(=O)(=O)c1nc([S](=O)=O)cs1	3.230
C-S	CS(=O)(=O)c1csc([S](=O)=O)n1 + [CH3]	3.245
C-S	CS(=O)(=O)c1cs[c]n1 + C[S](=O)=O	3.384
C-S	C[S](=O)=O + CS(=O)(=O)c1n[c]cs1	3.579
C-H	[CH2]S(=O)(=O)c1csc(S(C)(=O)=O)n1 + [H]	4.548
C-H	[CH2]S(=O)(=O)c1nc(S(C)(=O)=O)cs1 + [H]	4.550
C-H	CS(=O)(=O)c1[c]sc(S(C)(=O)=O)n1 + [H]	5.249

### Cc1c(F)ccnc1OC1CCc2ccc([Si](C)(C)C)cc21

bond	radicals formed	bond dissociation enthalpy (eV)
C-O	Cc1c(F)ccnc1[O] + C[Si](C)(C)c1ccc2c(c1)[CH]CC2	2.795
C-H	Cc1c(F)ccnc1OC1C[CH]c2ccc([Si](C)(C)C)cc21 + [H]	3.816
C-H	Cc1c(F)ccnc1O[C]1CCc2ccc([Si](C)(C)C)cc21 + [H]	3.857
C-H	[CH2]c1c(F)ccnc1OC1CCc2ccc([Si](C)(C)C)cc21 + [H]	3.891
C-Si	Cc1c(F)ccnc1OC1CCc2ccc([Si](C)C)cc21 + [CH3]	3.961
C-H	Cc1c(F)ccnc1OC1[CH]Cc2ccc([Si](C)(C)C)cc21 + [H]	4.274
C-H	[CH2][Si](C)(C)c1ccc2c(c1)C(Oc1nccc(F)c1C)CC2 + [H]	4.398
C-Si	Cc1c(F)ccnc1OC1CCc2cc[c]cc21 + C[Si](C)C	4.495
C-O	Cc1[c]nccc1F + C[Si](C)(C)c1ccc2c(c1)C([O])CC2	4.586
C-H	Cc1c(F)c[c]nc1OC1CCc2ccc([Si](C)(C)C)cc21 + [H]	4.700
C-C	[CH3] + C[Si](C)(C)c1ccc2c(c1)C(Oc1[c]c(F)ccn1)CC2	4.719
C-H	Cc1c(F)ccnc1OC1CCc2c[c]c([Si](C)(C)C)cc21 + [H]	4.796
C-H	Cc1c(F)ccnc1OC1CCc2ccc([Si](C)(C)C)[c]c21 + [H]	4.820
C-H	Cc1c(F)ccnc1OC1CCc2[c]cc([Si](C)(C)C)cc21 + [H]	4.858
C-H	Cc1c(F)[c]cnc1OC1CCc2ccc([Si](C)(C)C)cc21 + [H]	5.058
C-F	Cc1[c]ccnc1OC1CCc2ccc([Si](C)(C)C)cc21 + [F]	5.486

### O=[N+]([O-])C(S)c1ccccc1

bond	radicals formed	bond dissociation enthalpy (eV)
C-N	O=[N+][O-] + S[CH]c1ccccc1	1.816
C-S	O=[N+]([O-])[CH]c1ccccc1 + [SH]	2.593
C-H	O=[N+]([O-])[C](S)c1ccccc1 + [H]	3.582
S-H	O=[N+]([O-])C([S])c1ccccc1 + [H]	3.801
C-C	O=[N+]([O-])[CH]S + [c]1ccccc1	3.887
C-H	O=[N+]([O-])C(S)c1c[c]ccc1 + [H]	4.907
C-H	O=[N+]([O-])C(S)c1cc[c]cc1 + [H]	4.908
C-H	O=[N+]([O-])C(S)c1[c]cccc1 + [H]	4.913

### CC(=O)C(=O)C(=O)C(F)(F)F

bond	radicals formed	bond dissociation enthalpy (eV)
C-C	C[C]=O + O=[C]C(=O)C(F)(F)F	2.838
C-C	CC(=O)[C]=O + O=[C]C(F)(F)F	2.962
C-C	CC(=O)C(=O)[C]=O + F[C](F)F	3.050
C-C	[CH3] + O=[C]C(=O)C(=O)C(F)(F)F	3.325
C-H	[CH2]C(=O)C(=O)C(=O)C(F)(F)F + [H]	4.144
C-F	CC(=O)C(=O)C(=O)[C](F)F + [F]	4.925

### COc1cc(C(C)(C)C)no1

bond	radicals formed	bond dissociation enthalpy (eV)
C-O	[CH3] + CC(C)(C)c1cc([O])on1	2.388
C-C	COc1cc([C](C)C)no1 + [CH3]	3.405
C-H	[CH2]Oc1cc(C(C)(C)C)no1 + [H]	4.314
C-H	[CH2]C(C)(C)c1cc(OC)on1 + [H]	4.468
C-C	COc1c[c]no1 + C[C](C)C	4.574
C-O	C[O] + CC(C)(C)c1c[c]on1	4.715
C-H	COc1[c]c(C(C)(C)C)no1 + [H]	5.248